Geometry, calculated (isolated molecules, Å, at the energy minimum)

18
C6H9N3
C 0.3087 -0.6957 0.0641
N -2.8600 0.8974 -0.7863
C 1.0773 0.3323 2.2241
C -1.0471 -0.0180 -0.1280
H 0.3753 -1.7247 -1.9653
H 1.0378 -0.6203 2.7528
H 0.2451 -1.6961 0.4951
C 1.3841 0.1228 0.7485
H 2.3481 -0.3773 0.6292
H -2.5108 0.7278 -2.7930
C 0.3708 -0.7297 -1.5260
H 0.1126 0.8244 2.3487
H 1.8377 0.9493 2.7001
H 1.4592 1.0895 0.2444
N -2.2033 0.5624 0.2953
N -2.1290 0.5303 -1.8863
C -0.9856 -0.0425 -1.4738
H 1.1793 -0.1322 -1.9435
SMILES: CC[C@@H]1Cc2[nH]nnc21